Reaction enthalpies from bond strengths, calculated (isolated molecules, 298.15 K, bond dissociation enthalpies in kJ/mol, ±2 kJ/mol):

CC(=O)CC=NCC(N)=O + C (methane) → CC(=O)CC=NCC(C)=O + N (ammonia)
Broken: C-N in CC(=O)CC=NCC(N)=O 425, C-H in C (methane) 438
Formed: C-C in CC(=O)CC=NCC(C)=O 357, N-H in N (ammonia) 449
ΔH = 863 - 806 = 57 kJ/mol